Conformers (computed, isolated molecules, atoms numbered as in the SMILES, hydrogens last, machine-learned potential, ±0.1 kcal/mol):

N#CC[C@@H](Cl)CCl

conformer  shape                                 ΔE (kcal/mol)
1          C2-C3-C4-Cl5 -66°; C3-C4-C6-Cl7 63°   0.00
2          C2-C3-C4-Cl5 65°; C3-C4-C6-Cl7 66°    0.68
3          C2-C3-C4-Cl5 175°; C3-C4-C6-Cl7 -57°  0.69
4          C2-C3-C4-Cl5 176°; C3-C4-C6-Cl7 173°  1.61
5          C2-C3-C4-Cl5 66°; C3-C4-C6-Cl7 -55°   2.03

CC(C)/C=C/OCc1ccc(C#N)cc1

conformer  shape                                                                   ΔE (kcal/mol)
1          C1-C2-C4-C5 -118°; C4-C5-O6-C7 -2°; C5-O6-C7-C8 73°; O6-C7-C8-C9 -154°  0.00
2          C1-C2-C4-C5 -120°; C4-C5-O6-C7 0°; C5-O6-C7-C8 179°; O6-C7-C8-C9 -57°   0.50
3          C1-C2-C4-C5 122°; C4-C5-O6-C7 -2°; C5-O6-C7-C8 73°; O6-C7-C8-C9 24°     0.57
4          C1-C2-C4-C5 1°; C4-C5-O6-C7 -2°; C5-O6-C7-C8 73°; O6-C7-C8-C9 29°       0.72
5          C1-C2-C4-C5 4°; C4-C5-O6-C7 1°; C5-O6-C7-C8 180°; O6-C7-C8-C9 -115°     1.18

CC(C)/C=C\OCc1ccc(C#N)cc1

conformer  shape                                                                       ΔE (kcal/mol)
1          C1-C2-C4-C5 -118°; C4-C5-O6-C7 149°; C5-O6-C7-C8 -71°; O6-C7-C8-C9 152°     0.00
2          C1-C2-C4-C5 -116°; C4-C5-O6-C7 -169°; C5-O6-C7-C8 72°; O6-C7-C8-C9 -165°    0.13
3          C1-C2-C4-C5 -117°; C4-C5-O6-C7 123°; C5-O6-C7-C8 -74°; O6-C7-C8-C9 105°     0.35
4          C1-C2-C4-C5 -109°; C4-C5-O6-C7 -159°; C5-O6-C7-C8 -173°; O6-C7-C8-C9 -167°  0.75
5          C1-C2-C4-C5 -120°; C4-C5-O6-C7 165°; C5-O6-C7-C8 178°; O6-C7-C8-C9 173°     0.77

FC(F)(F)Oc1cccc2scnc12

conformer  shape                               ΔE (kcal/mol)
1          F1-C2-O5-C6 66°; C2-O5-C6-C7 -86°   0.00
2          F1-C2-O5-C6 61°; C2-O5-C6-C7 0°     0.49
3          F1-C2-O5-C6 61°; C2-O5-C6-C7 -179°  3.09

O=[N+]([O-])[C@H]1CC[C@@H](S)CC1

conformer  shape                                                                     ΔE (kcal/mol)
1          O1-N2-C4-C5 119°; C6-C7-S8-H17 63°; N2 on C4 equatorial; S8 on C7 axial   0.00
2          O1-N2-C4-C5 118°; C6-C7-S8-H17 -63°; N2 on C4 equatorial; S8 on C7 axial  0.23
3          O1-N2-C4-C5 84°; C6-C7-S8-H17 -65°                                        4.70
4          O1-N2-C4-C5 113°; C6-C7-S8-H17 68°                                        5.18
5          O1-N2-C4-C5 -67°; C6-C7-S8-H17 -66°                                       5.49

O=[N+]([O-])[C@H]1CC[C@H](S)CC1

conformer  shape                                                                          ΔE (kcal/mol)
1          O1-N2-C4-C5 119°; C6-C7-S8-H17 -64°; N2 on C4 equatorial; S8 on C7 equatorial  0.00
2          O1-N2-C4-C5 119°; C6-C7-S8-H17 60°; N2 on C4 equatorial; S8 on C7 equatorial   0.22
3          O1-N2-C4-C5 119°; C6-C7-S8-H17 60°; N2 on C4 axial; S8 on C7 axial             1.91
4          O1-N2-C4-C5 117°; C6-C7-S8-H17 -64°; N2 on C4 axial; S8 on C7 axial            2.58
5          O1-N2-C4-C5 111°; C6-C7-S8-H17 172°                                            5.37